Computed vibrations (gas phase, harmonic)

NC(=O)c1cccc(N(c2cc(N)cnn2)C(F)(F)F)c1, C12H10F3N5O:

Harmonic vibrations (cm^-1): 15, 22, 45, 55, 70, 81, 133, 152, 159, 208, 232, 244, 285, 305, 328, 348, 360, 371, 384, 417, 420, 443, 476, 487, 509, 539, 544, 549, 577, 614, 634, 669, 679, 686, 717, 736, 758, 770, 810, 831, 870, 886, 904, 926, 956, 996, 1012, 1019, 1021, 1036, 1088, 1090, 1111, 1142, 1154, 1178, 1179, 1214, 1252, 1259, 1285, 1315, 1320, 1342, 1388, 1393, 1448, 1461, 1485, 1526, 1599, 1629, 1637, 1645, 1653, 1674, 1759, 3174, 3186, 3195, 3195, 3210, 3218, 3591, 3599, 3703, 3730
Zero-point energy: 139.1 kcal/mol
Entropy at 298.15 K (vibrations below 60 cm^-1 counted as 60): 574.3 J/(mol K)
Rotational constants (GHz): 0.378, 0.241, 0.190

CC(=O)[C@]1(S)CSC[C@@](F)(S)C1, C7H11FOS3:

Harmonic vibrations (cm^-1): 60, 100, 135, 150, 160, 177, 200, 209, 222, 264, 272, 285, 305, 335, 361, 385, 423, 462, 481, 550, 578, 686, 737, 754, 777, 830, 842, 878, 895, 913, 934, 965, 984, 1030, 1058, 1106, 1126, 1186, 1242, 1255, 1275, 1285, 1306, 1351, 1375, 1395, 1447, 1452, 1474, 1489, 1492, 1764, 2695, 2704, 3044, 3056, 3060, 3061, 3105, 3122, 3139, 3140, 3166
Zero-point energy: 106.8 kcal/mol
Entropy at 298.15 K (vibrations below 60 cm^-1 counted as 60): 477.3 J/(mol K)
Rotational constants (GHz): 0.854, 0.513, 0.456